# Isomers, calculated (isolated molecules, 298.15 K)

## C11H12O2 (±1 kJ/mol)

| isomer | relative enthalpy (kJ/mol) |
| --- | --- |
| C/C(=C/Oc1ccccc1)[C@H]1CO1 | 1.5 |
| C/C(=C\Oc1ccccc1)[C@H]1CO1 | 0.0 |

## C8H10O2 (±1.9 kJ/mol)

| isomer | relative enthalpy (kJ/mol) |
| --- | --- |
| C#CCCC(O)(O)CC#C | 285.1 |
| O=C(O)CC1C=CCC=C1 | 0.0 |

## C12H13N5O3S (±1.3 kJ/mol)

| isomer | relative enthalpy (kJ/mol) |
| --- | --- |
| C[C@]1(Cc2nnns2)C[C@H](OC(=O)c2cnccn2)CO1 | 6.6 |
| C[C@]1(Cc2nnns2)C[C@@H](OC(=O)c2cnccn2)CO1 | 0.0 |

## C11H11NO (±1 kJ/mol)

| isomer | relative enthalpy (kJ/mol) |
| --- | --- |
| CC#C[C@H]1N[C@H]1Oc1ccccc1 | 2.5 |
| CC#C[C@H]1N[C@@H]1Oc1ccccc1 | 0.0 |

## C6H9N3O2 (±2 kJ/mol)

| isomer | relative enthalpy (kJ/mol) |
| --- | --- |
| COc1nnnc(C)c1OC | 265.4 |
| OCCc1nc(/C=N\O)c[nH]1 | 158.5 |
| CC(=O)NCCc1conn1 | 143.9 |
| CN(C)c1cncn1C(=O)O | 14.9 |
| COc1c[nH]c(N)c1C(N)=O | 0.0 |

## C11H19N7 (±3 kJ/mol)

| isomer | relative enthalpy (kJ/mol) |
| --- | --- |
| CN(C)c1cnc(/N=N/[C@H]2NCCCN2C)cn1 | 68.4 |
| C[C@]1(N)NCCC[C@H](N)[C@H]1/N=N/c1ccncn1 | 0.0 |

## C6H8O3 (±0.8 kJ/mol)

| isomer | relative enthalpy (kJ/mol) |
| --- | --- |
| CC(=O)[C@H]1O[C@H]1[C@H]1CO1 | 6.5 |
| CC(=O)[C@H]1O[C@H]1[C@@H]1CO1 | 3.1 |
| CC(=O)[C@H]1O[C@@H]1[C@H]1CO1 | 2.1 |
| CC(=O)[C@H]1O[C@@H]1[C@@H]1CO1 | 0.0 |

## C14H26N2O (±1.1 kJ/mol)

| isomer | relative enthalpy (kJ/mol) |
| --- | --- |
| CC(C)(C)[C@H]1C[C@]23CNCC[C@H]2CCO[C@H]3N1 | 28.8 |
| CC(C)(C)[C@H]1C[C@]23CNCC[C@@H]2CCO[C@@H]3N1 | 11.0 |
| CC(C)(C)[C@H]1C[C@@]23CNCC[C@H]2CCO[C@H]3N1 | 1.8 |
| CC(C)(C)[C@H]1C[C@]23CNCC[C@H]2CCO[C@@H]3N1 | 0.0 |